# Geometry (computed, gas phase, Å, at the energy minimum)

## S[C@H]1CCCCCN1, C6H13NS

21
S[C@H]1CCCCCN1
N -1.37 -0.41 0.18
H 1.89 -0.65 -0.18
H -2.29 -0.81 0.06
H -2.62 1.00 -2.06
H 0.33 0.06 2.35
C 0.96 1.30 0.02
H -1.20 -1.71 1.79
C 0.66 -0.67 1.61
C 1.58 0.04 0.61
S -2.07 -0.17 -2.42
H 0.39 1.80 0.81
C 0.05 1.09 -1.19
H 1.75 1.99 -0.28
C -0.57 -1.33 0.99
H -0.17 -1.04 -1.43
H -0.61 1.95 -1.29
H 1.22 -1.44 2.14
H -0.24 -2.19 0.39
H 0.65 1.05 -2.11
H 2.49 0.31 1.15
C -0.80 -0.18 -1.14

Rotational constants (GHz): 3.006, 1.164, 0.912

## C=CC/C=C(/C1CC1)[N+](=O)[O-], C8H11NO2

22
C=CC/C=C(/C1CC1)[N+](=O)[O-]
C 0.58 0.59 2.45
C 0.00 0.59 3.65
H -0.54 0.07 -2.96
H 1.05 2.06 0.99
H 1.39 -0.10 2.23
O 1.84 1.02 -2.33
H -1.78 -1.63 -0.68
C -0.41 0.72 0.20
H 0.49 -2.37 -1.38
C -0.14 -1.94 -2.14
H -1.45 0.43 0.31
C 0.17 0.30 -0.93
H -0.80 1.28 3.89
O 2.38 0.56 -0.28
H -0.02 -2.35 -3.13
H -0.56 2.21 1.68
C 0.18 1.50 1.33
H -2.32 -1.58 -2.41
C -1.51 -1.48 -1.71
N 1.57 0.66 -1.19
C -0.45 -0.47 -2.03
H 0.32 -0.08 4.43

Rotational constants (GHz): 1.557, 0.751, 0.576

## C[Si](C)(C)C(=O)CCC(=O)CC#N, C9H15NO2Si

28
C[Si](C)(C)C(=O)CCC(=O)CC#N
H 3.96 1.42 -1.66
C 2.62 0.02 -0.75
H -3.68 -1.87 0.54
C 0.74 -1.05 0.48
C -2.39 0.08 -1.80
H -2.43 2.29 0.68
H -1.88 -0.71 -2.35
H -3.45 0.01 -2.01
O 2.24 -0.38 -1.82
H 2.35 0.07 1.37
H -3.94 1.38 0.78
H -2.03 1.04 -2.17
H 0.58 -1.75 -0.35
C -2.87 1.34 0.98
O 0.30 1.26 0.16
C -0.18 0.14 0.25
H -2.73 1.22 2.05
H 0.42 -1.56 1.39
C 3.55 1.23 -0.68
H -2.10 -2.54 0.17
H -2.41 -1.82 1.75
C -2.61 -1.72 0.68
H 2.84 -1.48 0.72
N 5.45 0.89 1.09
C 4.62 1.06 0.30
H 2.93 2.08 -0.38
Si -2.08 -0.06 0.04
C 2.19 -0.62 0.55

Rotational constants (GHz): 1.488, 0.308, 0.304

## C[P@](CC(C)(C)C)[C@H](F)C(C)(C)c1cnns1, C12H22FN2PS

39
C[P@](CC(C)(C)C)[C@H](F)C(C)(C)c1cnns1
C -0.99 1.49 -0.87
C 1.45 -3.17 -0.55
H 2.10 3.03 -1.29
C -0.13 3.59 0.20
H 1.57 -0.79 1.96
H -2.74 -0.78 -0.21
C -0.40 3.45 -2.27
N -1.44 -3.40 3.14
C 1.95 -1.54 1.26
H 0.13 3.07 1.12
H -0.32 2.82 -3.16
H -2.40 -1.11 1.51
H 0.55 4.44 0.09
C 0.83 -2.14 0.41
H 1.93 -3.97 0.02
H 1.75 1.65 -0.25
P -0.67 0.33 0.55
H 0.23 -2.12 3.32
H -2.00 1.89 -0.70
H 0.97 -0.54 -0.99
C 0.18 -1.02 -0.41
H 1.54 1.52 -2.00
C -0.02 2.67 -1.01
C -0.38 -2.70 2.64
H -1.43 3.81 -2.20
H 0.70 -3.61 -1.20
H 2.20 -2.69 -1.17
H -1.03 0.92 -1.80
H 2.45 -2.32 1.83
C 1.42 2.18 -1.15
H -1.14 3.98 0.30
S -1.42 -3.84 0.72
N -2.09 -4.05 2.25
H -3.01 0.47 1.02
H 2.68 -1.05 0.62
F -0.69 -1.60 -1.35
C -2.37 -0.35 0.72
H 0.25 4.31 -2.40
C -0.20 -2.81 1.29

Rotational constants (GHz): 0.766, 0.224, 0.211